Deprotonation enthalpies, calculated (isolated molecules, 298.15 K, from a machine-learned potential, ±0.02 eV)

CC(C)(C)C1CN1:

ion formed: atom | deprotonation enthalpy (eV)
- CC(C)(C)C1C[N-]1: N | 16.743

CN(C)CN(C)C=Cc1ccc(N)cc1:

- CN(C)CN(C)C=Cc1ccc([NH-])cc1: N | 15.856

C=CSC(C=C)CN:

- C=CSC(C=C)C[NH-]: N | 16.794

CC(C)C1CC(C(N)=O)CCC1N(C)C:

- CC(C)C1CC(C([NH-])=O)CCC1N(C)C: N | 15.472
- CC(C)C1C[C-](C(N)=O)CCC1N(C)C: C | 16.174